# Reaction enthalpies from bond strengths (computed, isolated molecules, 298.15 K, bond dissociation enthalpies in kJ/mol, ±3 kJ/mol)

Sc1cc2ccc(Cc3ccccc3)cc2o1 + ClCl -> Cl + Sc1cc2ccc(Cc3ccccc3Cl)cc2o1: ΔH -126.0 kJ/mol
  broken: H-C in Sc1cc2ccc(Cc3ccccc3)cc2o1 472.3, Cl-Cl in ClCl 242.0
  formed: H-Cl in Cl 431.1, C-Cl in Sc1cc2ccc(Cc3ccccc3Cl)cc2o1 409.2

Sc1ccc2cc(-c3ccccc3)oc2c1 + S -> Sc1ccc2cc(S)oc2c1 + c1ccccc1: ΔH 48.8 kJ/mol
  broken: C-C in Sc1ccc2cc(-c3ccccc3)oc2c1 536.2, S-H in S 380.5
  formed: C-S in Sc1ccc2cc(S)oc2c1 396.9, C-H in c1ccccc1 471.0